# Heats of reaction (calculated, gas phase, 298.15 K, ±2 kJ/mol)

reaction,type,heat of reaction (kJ/mol)
CC(=S)OCCCO + ClCl ⇌ CC(=S)OC(Cl)CCO + Cl,chlorination of a saturated carbon,-114.1
CC(=S)OCCCO + C ⇌ CCCOC(C)=S + CO,exchange of groups with methane,29.2
CC(=S)OCCCO ⇌ C=CCOC(C)=S + O,loss of water,47.6
CC(=S)OCCCO + ClCl ⇌ OCCCOC(=S)CCl + Cl,chlorination of a saturated carbon,-99.3
CC(=S)OCCCl + C ⇌ CC + S=COCCCl,exchange of groups with methane,38.4
CC(=S)OCCCl + ClCl ⇌ CC(=S)OC(Cl)CCl + Cl,chlorination of a saturated carbon,-122.7
CC(=S)OCCCl + ClCl ⇌ CC(=S)OCC(Cl)Cl + Cl,chlorination of a saturated carbon,-110.4
CC(=S)OCCCl + O ⇌ CC(=S)OCCO + Cl,exchange of chlorine for hydroxyl,18.6
CC(=S)OCCO ⇌ CC(=S)OCC=O + [H][H],loss of hydrogen from the alcohol,85.3
CC(=S)OCCO ⇌ C=COC(C)=S + O,loss of water,41.1
CC(=S)OCCO + ClCl ⇌ CC(=S)OC(Cl)CO + Cl,chlorination of a saturated carbon,-123.8
CC(=S)OCCO + C ⇌ CC + OCCOC=S,exchange of groups with methane,37.5
CC(=S)OCCl + C ⇌ CC + S=COCCl,exchange of groups with methane,39.4
CC(=S)OCCl + ClCl ⇌ CC(=S)OC(Cl)Cl + Cl,chlorination of a saturated carbon,-105.8
CC(=S)OCCl + O ⇌ CC(=S)OCO + Cl,exchange of chlorine for hydroxyl,-14.4
CC(=S)OCCl + ClCl ⇌ S=C(CCl)OCCl + Cl,chlorination of a saturated carbon,-98.3